## Computed conformers (isolated molecules, atoms numbered as in the SMILES, hydrogens last, ±0.004 eV)

### CC(C)(C)c1cc(S)nc(C(N)=O)n1

conformer: shape | ΔE (eV)
- 1: C1-C2-C5-C6 0°; C6-C7-S8-H25 180°; N9-C10-C11-N12 -180°; C10-C11-N12-H26 -1° | 0.000
- 2: C1-C2-C5-C6 0°; C6-C7-S8-H25 180°; N9-C10-C11-N12 0°; C10-C11-N12-H26 0° | 0.010
- 3: C1-C2-C5-C6 -121°; C6-C7-S8-H25 0°; N9-C10-C11-N12 3°; C10-C11-N12-H26 -179° | 0.032
- 4: C1-C2-C5-C6 -180°; C6-C7-S8-H25 -180°; N9-C10-C11-N12 -179°; C10-C11-N12-H26 -2° | 0.039
- 5: C1-C2-C5-C6 -60°; C6-C7-S8-H25 180°; N9-C10-C11-N12 1°; C10-C11-N12-H26 -180° | 0.065

### C/N=C(/[SiH3])CSC

- 1: N2-C3-C5-S6 -119°; C3-C5-S6-C7 63° | 0.000
- 2: N2-C3-C5-S6 -68°; C3-C5-S6-C7 -63° | 0.077
- 3: N2-C3-C5-S6 81°; C3-C5-S6-C7 63° | 0.088
- 4: N2-C3-C5-S6 98°; C3-C5-S6-C7 165° | 0.089

### C/N=C(\[SiH3])CSC

- 1: N2-C3-C5-S6 -112°; C3-C5-S6-C7 68° | 0.000
- 2: N2-C3-C5-S6 -113°; C3-C5-S6-C7 -134° | 0.106

### CSc1cccc(CCS(C)(=O)=O)c1

- 1: C1-S2-C3-C4 175°; C6-C7-C8-C9 -76°; C7-C8-C9-S10 -65°; C8-C9-S10-C11 85° | 0.000
- 2: C1-S2-C3-C4 1°; C6-C7-C8-C9 -108°; C7-C8-C9-S10 67°; C8-C9-S10-C11 -83° | 0.030
- 3: C1-S2-C3-C4 2°; C6-C7-C8-C9 71°; C7-C8-C9-S10 67°; C8-C9-S10-C11 -84° | 0.037
- 4: C1-S2-C3-C4 -127°; C6-C7-C8-C9 -107°; C7-C8-C9-S10 67°; C8-C9-S10-C11 -84° | 0.081